## Geometry, computed (isolated molecules, Å, at the energy minimum)

### N#CC(=O)CC(=O)C(F)F, C5H3F2NO2

Rotational constants (GHz): 2.390, 0.776, 0.695

13
N#CC(=O)CC(=O)C(F)F
C -1.1025 2.1619 -0.6874
C -0.0009 -0.3558 0.7144
H 1.5662 0.0086 -0.6900
C 0.5034 0.2263 -0.5879
H -0.0266 -0.2477 -1.4168
F 1.2709 -2.3228 0.6245
O 1.1987 2.5205 -0.6081
C 0.0057 -1.8802 0.8123
F -0.7582 -2.3863 -0.1830
O -0.3793 0.3099 1.6434
N -2.2142 2.4699 -0.7763
C 0.3035 1.7187 -0.6191
H -0.3668 -2.2229 1.7741

### N#CC(=O)CC(=O)OC(F)(F)F, C5H2F3NO3

Rotational constants (GHz): 2.247, 0.461, 0.441

14
N#CC(=O)CC(=O)OC(F)(F)F
O 0.6909 0.2856 -1.0444
C 1.6497 1.1377 -1.5450
N -1.9212 -3.0743 2.3022
C -0.2614 0.8091 -0.2001
F 1.1144 2.0896 -2.2877
C -1.1472 -0.3062 0.2843
H -1.3850 -0.9959 -0.5259
C -1.2636 -2.2031 1.9181
O -0.3546 1.9572 0.0905
F 2.3630 1.6894 -0.5840
H -2.0767 0.1135 0.6663
O 0.6187 -0.8266 1.8355
F 2.4408 0.4026 -2.3007
C -0.4680 -1.0787 1.3910

### N#CC(=O)CC(=O)S, C4H3NO2S

Rotational constants (GHz): 3.209, 0.996, 0.889

11
N#CC(=O)CC(=O)S
H 1.0226 1.4212 0.4469
O -0.6344 2.0356 -1.3679
O -1.2798 -0.4102 1.0527
C -0.7857 -0.2122 -1.9639
C -0.0816 -0.3240 1.0135
H 1.4877 -0.0488 -0.4315
N -1.1090 -1.1066 -2.6229
C -0.2988 0.9060 -1.1325
H 0.0180 -1.6516 2.8748
S 1.0151 -1.1238 2.1555
C 0.6459 0.5145 -0.0247

### N#CC(=O)CC(=O)c1ccc(N)cc1, C10H8N2O2

Rotational constants (GHz): 2.032, 0.301, 0.288

22
N#CC(=O)CC(=O)c1ccc(N)cc1
H 2.7669 -0.2101 -0.4043
C 2.2444 -1.0587 0.0360
H -2.9469 1.5965 1.2265
H -3.4122 2.1430 -2.3046
H -1.0173 0.3765 2.1817
C -2.2012 1.5231 -0.7901
O 4.3488 -1.4883 1.1053
C -1.0664 0.5830 1.1222
O 1.1716 -0.7789 2.1287
C -0.0762 0.4113 -1.0624
C 3.2297 -1.8493 0.8524
H -1.1826 1.2956 -2.6696
C -0.0165 0.1453 0.3072
H 0.7203 0.0905 -1.7195
C -1.1515 1.0916 -1.6076
C -2.1418 1.2607 0.5862
H 1.8476 -1.6832 -0.7668
N -3.2516 2.2466 -1.3184
C 1.1090 -0.5722 0.9317
C 2.7495 -3.1664 1.3197
N 2.3737 -4.2181 1.6219
H -4.0971 2.2614 -0.7762

### N#CC(=O)CC(=O)c1cccs1, C8H5NO2S

Rotational constants (GHz): 2.058, 0.418, 0.393

17
N#CC(=O)CC(=O)c1cccs1
C -0.2766 2.8016 -1.8418
H -0.1918 3.7491 -2.3470
C -0.2046 -1.3246 0.8886
H -1.7525 1.7508 -3.0258
C -0.0117 0.9194 -0.2978
C -1.0835 1.7460 -2.1804
H -1.4711 -0.2709 -1.3734
C -0.9299 0.6596 -1.2900
O 1.2285 0.4256 1.6348
C 1.8084 -2.5245 1.8130
N 2.8799 -2.9002 1.5904
H -0.0430 -1.8561 -0.0514
C 0.4189 0.0623 0.8051
S 0.6627 2.4913 -0.4551
H -1.2757 -1.2425 1.0688
O -0.1690 -2.3900 3.0367
C 0.4112 -2.0968 2.0252

### N#CCC(=O)CC(=O)CF, C6H6FNO2

Rotational constants (GHz): 1.732, 1.000, 0.806

16
N#CCC(=O)CC(=O)CF
O 1.2199 -0.0123 1.2581
H 0.6541 -2.1987 -2.0939
N 1.0116 0.9550 -2.3056
F -1.4921 2.1907 1.2535
H -1.3681 0.3621 -0.5022
C 0.7782 -1.4515 -1.3139
C -0.4108 -1.5569 -0.3541
C -0.9399 -0.2859 0.2656
C 0.9392 -0.1225 -1.8932
H 1.6711 -1.6950 -0.7381
C -0.1515 1.9007 1.3967
H 0.1409 2.0534 2.4333
C 0.1434 0.4724 0.9977
H -1.7392 -0.5348 0.9632
O -0.8808 -2.6394 -0.1158
H 0.4240 2.5627 0.7487